# Electron affinities of radicals, calculated (gas phase, 298.15 K, ±3 kJ/mol)

| radical | anion | electron affinity (kJ/mol) |
| --- | --- | --- |
| C#CCN(C)C(=O)[CH]Cc1ccccc1 | C#CCN(C)C(=O)[CH-]Cc1ccccc1 | 181 |
| [CH2]C(=O)Oc1ccc(C=C)cc1 | C=Cc1ccc(OC([CH2-])=O)cc1 | 219 |
| [C]#CCN(C)C(=O)CCc1ccccc1 | [C-]#CCN(C)C(=O)CCc1ccccc1 | 338 |